Conformers of Cc1cc([C@H](CO)[Si](C)(C)C)[nH]c1[Si](C)(C)C (computed, isolated molecules, atoms numbered as in the SMILES, hydrogens last, ±0.4 kJ/mol)

conformer	shape	ΔE (kJ/mol)
1	C3-C4-C5-C6 -142°; C4-C5-C6-O7 -70°; C5-C6-O7-H25 180°; C4-C5-Si8-C9 46°; N12-C13-Si14-C15 -124°; hydrogen bond N12-H···O7 2.18 Å	0.00
2	C3-C4-C5-C6 43°; C4-C5-C6-O7 59°; C5-C6-O7-H25 -56°; C4-C5-Si8-C9 66°; N12-C13-Si14-C15 -2°	3.27
3	C3-C4-C5-C6 -145°; C4-C5-C6-O7 -67°; C5-C6-O7-H25 -77°; C4-C5-Si8-C9 -75°; N12-C13-Si14-C15 123°; hydrogen bond N12-H···O7 2.15 Å	4.41
4	C3-C4-C5-C6 -114°; C4-C5-C6-O7 59°; C5-C6-O7-H25 -44°; C4-C5-Si8-C9 -175°; N12-C13-Si14-C15 -120°	5.67